Computed conformers (isolated molecules, atoms numbered as in the SMILES, hydrogens last, from a machine-learned potential, ±0.4 kJ/mol):

CC(C)c1cccc(OCC(N)=O)c1:

{"conformer": "1", "shape": "C1-C2-C4-C5 -118°; C7-C8-O9-C10 -175°; C8-O9-C10-C11 -76°; O9-C10-C11-N12 -23°; C10-C11-N12-H27 177°", "energy_above_the_lowest_kj_per_mol": 0.0}
{"conformer": "2", "shape": "C1-C2-C4-C5 -119°; C7-C8-O9-C10 179°; C8-O9-C10-C11 180°; O9-C10-C11-N12 -1°; C10-C11-N12-H27 -180°", "energy_above_the_lowest_kj_per_mol": 1.6}
{"conformer": "3", "shape": "C1-C2-C4-C5 62°; C7-C8-O9-C10 175°; C8-O9-C10-C11 77°; O9-C10-C11-N12 22°; C10-C11-N12-H27 -177°", "energy_above_the_lowest_kj_per_mol": 1.8}
{"conformer": "4", "shape": "C1-C2-C4-C5 -57°; C7-C8-O9-C10 8°; C8-O9-C10-C11 -77°; O9-C10-C11-N12 -21°; C10-C11-N12-H27 177°", "energy_above_the_lowest_kj_per_mol": 1.9}
{"conformer": "5", "shape": "C1-C2-C4-C5 -120°; C7-C8-O9-C10 -2°; C8-O9-C10-C11 -180°; O9-C10-C11-N12 -1°; C10-C11-N12-H27 1°", "energy_above_the_lowest_kj_per_mol": 2.1}

CC(C)c1cccc(OCN)c1:

{"conformer": "1", "shape": "C1-C2-C4-C5 118°; C7-C8-O9-C10 -180°; C8-O9-C10-N11 179°; O9-C10-N11-H25 60°", "energy_above_the_lowest_kj_per_mol": 0.0}
{"conformer": "2", "shape": "C1-C2-C4-C5 -62°; C7-C8-O9-C10 0°; C8-O9-C10-N11 180°; O9-C10-N11-H25 -60°", "energy_above_the_lowest_kj_per_mol": 0.0}
{"conformer": "3", "shape": "C1-C2-C4-C5 -64°; C7-C8-O9-C10 -6°; C8-O9-C10-N11 -73°; O9-C10-N11-H25 62°", "energy_above_the_lowest_kj_per_mol": 0.3}
{"conformer": "4", "shape": "C1-C2-C4-C5 116°; C7-C8-O9-C10 -8°; C8-O9-C10-N11 -72°; O9-C10-N11-H25 -58°", "energy_above_the_lowest_kj_per_mol": 0.3}
{"conformer": "5", "shape": "C1-C2-C4-C5 -62°; C7-C8-O9-C10 180°; C8-O9-C10-N11 180°; O9-C10-N11-H25 60°", "energy_above_the_lowest_kj_per_mol": 0.7}

CCCOc1cccc(-c2ccccc2)c1:

{"conformer": "1", "shape": "C1-C2-C3-O4 -63°; C2-C3-O4-C5 178°; C3-O4-C5-C6 -178°; C8-C9-C10-C11 40°", "energy_above_the_lowest_kj_per_mol": 0.0}
{"conformer": "2", "shape": "C1-C2-C3-O4 63°; C2-C3-O4-C5 -178°; C3-O4-C5-C6 -1°; C8-C9-C10-C11 39°", "energy_above_the_lowest_kj_per_mol": 0.2}
{"conformer": "3", "shape": "C1-C2-C3-O4 -64°; C2-C3-O4-C5 179°; C3-O4-C5-C6 0°; C8-C9-C10-C11 -142°", "energy_above_the_lowest_kj_per_mol": 0.3}
{"conformer": "4", "shape": "C1-C2-C3-O4 178°; C2-C3-O4-C5 -176°; C3-O4-C5-C6 176°; C8-C9-C10-C11 140°", "energy_above_the_lowest_kj_per_mol": 0.8}
{"conformer": "5", "shape": "C1-C2-C3-O4 -179°; C2-C3-O4-C5 -177°; C3-O4-C5-C6 -1°; C8-C9-C10-C11 39°", "energy_above_the_lowest_kj_per_mol": 1.1}